Electron affinities of radicals (computed, isolated molecules, 298.15 K, machine-learned potential, ±2 kJ/mol):

radical: anion, electron affinity (kJ/mol)
[CH2]C(=O)CCc1cccc(NC(C)=O)c1: [CH2-]C(=O)CCc1cccc(NC(C)=O)c1, 218
CC(=O)[CH]Cc1cccc(NC(C)=O)c1: CC(=O)[CH-]Cc1cccc(NC(C)=O)c1, 209
CC(=O)CCc1cccc([N]C(C)=O)c1: CC(=O)CCc1cccc([N-]C(C)=O)c1, 271
[CH2]C(=O)Nc1cccc(CCC(C)=O)c1: [CH2-]C(=O)Nc1cccc(CCC(C)=O)c1, 198
CN(C)c1cccc(C=C[CH]C=O)c1: CN(C)c1cccc(C=C[CH-]C=O)c1, 195
CCCC=CC(=O)[CH]C(C)C: CCCC=CC(=O)[CH-]C(C)C, 184
CP(C)c1cnc(C[O])cn1: CP(C)c1cnc(C[O-])cn1, 240
O=C[CH]C(O)Oc1ccccc1: O=C[CH-]C(O)Oc1ccccc1, 271
[O]C(CC=O)Oc1ccccc1: O=CCC([O-])Oc1ccccc1, 317